## Computed conformers (gas phase, atoms numbered as in the SMILES, hydrogens last, from a machine-learned potential, ±0.1 kcal/mol)

### COc1cccc(C(=O)CC=O)c1

conformer: shape, relative energy (kcal/mol)
1: C1-O2-C3-C4 -180°; C6-C7-C8-O9 170°; C7-C8-C10-C11 83°; C8-C10-C11-O12 -120°, 0.00
2: C1-O2-C3-C4 179°; C6-C7-C8-O9 -10°; C7-C8-C10-C11 82°; C8-C10-C11-O12 -115°, 0.14
3: C1-O2-C3-C4 180°; C6-C7-C8-O9 -180°; C7-C8-C10-C11 -178°; C8-C10-C11-O12 -129°, 0.35
4: C1-O2-C3-C4 -1°; C6-C7-C8-O9 -169°; C7-C8-C10-C11 -85°; C8-C10-C11-O12 119°, 0.96
5: C1-O2-C3-C4 0°; C6-C7-C8-O9 -9°; C7-C8-C10-C11 85°; C8-C10-C11-O12 -119°, 1.00

### COc1cccc(C(=O)CF)c1

1: C1-O2-C3-C4 179°; C6-C7-C8-O9 -180°; C7-C8-C10-F11 -180°, 0.00
2: C1-O2-C3-C4 -180°; C6-C7-C8-O9 13°; C7-C8-C10-F11 38°, 0.55
3: C1-O2-C3-C4 -1°; C6-C7-C8-O9 0°; C7-C8-C10-F11 -180°, 0.86
4: C1-O2-C3-C4 1°; C6-C7-C8-O9 164°; C7-C8-C10-F11 -43°, 0.88
5: C1-O2-C3-C4 -1°; C6-C7-C8-O9 180°; C7-C8-C10-F11 -180°, 1.03

### COc1cccc(C(=O)CNC(C)=O)c1

1: C1-O2-C3-C4 -180°; C6-C7-C8-O9 0°; C7-C8-C10-N11 -180°; C8-C10-N11-C12 -180°; C10-N11-C12-C13 180°, 0.00
2: C1-O2-C3-C4 0°; C6-C7-C8-O9 0°; C7-C8-C10-N11 180°; C8-C10-N11-C12 180°; C10-N11-C12-C13 -180°, 0.23
3: C1-O2-C3-C4 0°; C6-C7-C8-O9 180°; C7-C8-C10-N11 -180°; C8-C10-N11-C12 180°; C10-N11-C12-C13 180°, 0.24
4: C1-O2-C3-C4 0°; C6-C7-C8-O9 -179°; C7-C8-C10-N11 -179°; C8-C10-N11-C12 175°; C10-N11-C12-C13 -177°, 0.25
5: C1-O2-C3-C4 178°; C6-C7-C8-O9 -7°; C7-C8-C10-N11 -70°; C8-C10-N11-C12 118°; C10-N11-C12-C13 -179°, 0.68

### COc1cccc(C(=O)CS(C)(=O)=O)c1

1: C1-O2-C3-C4 178°; C6-C7-C8-O9 -19°; C7-C8-C10-S11 97°; C8-C10-S11-C12 59°, 0.00
2: C1-O2-C3-C4 -179°; C6-C7-C8-O9 166°; C7-C8-C10-S11 97°; C8-C10-S11-C12 63°, 0.11
3: C1-O2-C3-C4 -1°; C6-C7-C8-O9 164°; C7-C8-C10-S11 97°; C8-C10-S11-C12 63°, 0.93

### COc1cccc(C(=O)CSC)c1

1: C1-O2-C3-C4 179°; C6-C7-C8-O9 174°; C7-C8-C10-S11 81°; C8-C10-S11-C12 66°, 0.00
2: C1-O2-C3-C4 1°; C6-C7-C8-O9 -7°; C7-C8-C10-S11 82°; C8-C10-S11-C12 66°, 0.84
3: C1-O2-C3-C4 -1°; C6-C7-C8-O9 175°; C7-C8-C10-S11 81°; C8-C10-S11-C12 67°, 0.90
4: C1-O2-C3-C4 180°; C6-C7-C8-O9 179°; C7-C8-C10-S11 -176°; C8-C10-S11-C12 -68°, 1.82
5: C1-O2-C3-C4 179°; C6-C7-C8-O9 178°; C7-C8-C10-S11 -72°; C8-C10-S11-C12 -167°, 2.45

### CS(=O)(=O)CC(=O)c1cccc(CO)c1

1: C1-S2-C5-C6 63°; S2-C5-C6-O7 -88°; C5-C6-C8-C9 173°; C11-C12-C13-O14 163°; C12-C13-O14-H26 -60°, 0.00
2: C1-S2-C5-C6 64°; S2-C5-C6-O7 -84°; C5-C6-C8-C9 163°; C11-C12-C13-O14 -44°; C12-C13-O14-H26 -61°, 0.49
3: C1-S2-C5-C6 65°; S2-C5-C6-O7 -83°; C5-C6-C8-C9 -19°; C11-C12-C13-O14 -153°; C12-C13-O14-H26 61°, 0.74
4: C1-S2-C5-C6 -60°; S2-C5-C6-O7 85°; C5-C6-C8-C9 -163°; C11-C12-C13-O14 13°; C12-C13-O14-H26 -174°, 0.80
5: C1-S2-C5-C6 -65°; S2-C5-C6-O7 84°; C5-C6-C8-C9 15°; C11-C12-C13-O14 11°; C12-C13-O14-H26 -179°, 1.05